**Computed enthalpies of isomers (isolated molecules, 298.15 K)**

C14H14N2O5 (±1.3 kJ/mol)

| isomer | ΔH relative to the lowest isomer listed (kJ/mol) |
| --- | --- |
| COC(=O)[C@H]1CCO[C@@H](C(=O)Oc2cccnc2C#N)C1 | 2 |
| COC(=O)[C@H]1CCO[C@H](C(=O)Oc2cccnc2C#N)C1 | 0 |

C11H13BO2 (±3 kJ/mol)

| isomer | ΔH relative to the lowest isomer listed (kJ/mol) |
| --- | --- |
| OB(O)C=C=CCCc1ccccc1 | 62 |
| OB(O)c1cccc(/C=C/C2CC2)c1 | 53 |
| OB(O)/C=C/c1cccc(C2CC2)c1 | 52 |
| OB(O)/C=C/C=C/Cc1ccccc1 | 22 |
| C=C(/C=C/c1ccc(C)cc1)B(O)O | 13 |
| Cc1ccc(/C=C/C=C/B(O)O)cc1 | 0 |

C13H15ClO2 (±3 kJ/mol)

| isomer | ΔH relative to the lowest isomer listed (kJ/mol) |
| --- | --- |
| C=C[C@H](O/C=C/COC)c1ccc(Cl)cc1 | 199 |
| C=CO[C@H](/C=C/COC)c1ccc(Cl)cc1 | 197 |
| C=C[C@H](OC/C=C/OC)c1ccc(Cl)cc1 | 192 |
| C=CCC(=O)O[C@H](C)Cc1ccc(Cl)cc1 | 0 |

C15H25NO3 (±1.2 kJ/mol)

| isomer | ΔH relative to the lowest isomer listed (kJ/mol) |
| --- | --- |
| C[C@H]([C@H]1CN[C@H]2CCCCO[C@H]2C1)[C@]12OCC[C@H]1O2 | 2 |
| C[C@H]([C@H]1CN[C@@H]2CCCCO[C@@H]2C1)[C@]12OCC[C@H]1O2 | 0 |

C4H5NO4 (±0.8 kJ/mol)

| isomer | ΔH relative to the lowest isomer listed (kJ/mol) |
| --- | --- |
| C/C(=C/C(=O)O)[N+](=O)[O-] | 15 |
| C/C(=C\C(=O)O)[N+](=O)[O-] | 0 |

C4H6ClNOS (±0.8 kJ/mol)

| isomer | ΔH relative to the lowest isomer listed (kJ/mol) |
| --- | --- |
| O=C1N[C@H](S)[C@@H]1CCl | 3 |
| O=C1N[C@H](S)[C@H]1CCl | 0 |

C6H14N2O (±0.8 kJ/mol)

| isomer | ΔH relative to the lowest isomer listed (kJ/mol) |
| --- | --- |
| CCC/N=C(/CN)OC | 10 |
| CCC/N=C(\CN)OC | 0 |

C15H28BN3O5 (±1.4 kJ/mol)

| isomer | ΔH relative to the lowest isomer listed (kJ/mol) |
| --- | --- |
| CC(=O)NCN(CCO)[C@H]1C[C@](C=O)(B(O)O)CN[C@@H]2CCC[C@H]21 | 39 |
| CC(=O)NCN(CCO)[C@H]1C[C@](C=O)(B(O)O)CN[C@@H]2CCC[C@@H]21 | 25 |
| CC(=O)NCN(CCO)[C@H]1C[C@@](C=O)(B(O)O)CN[C@H]2CCC[C@H]12 | 12 |
| CC(=O)NCN(CCO)[C@H]1C[C@](C=O)(B(O)O)CN[C@H]2CCC[C@H]12 | 0 |